Relaxed molecules, calculated positions (Å). Atoms in no particular order

31
C9H18N2O2
H 0.711 -1.714 -0.189
C 0.023 -0.869 -0.275
H -2.413 0.351 0.426
H 3.775 3.010 0.368
H 3.294 3.860 -1.109
H -2.214 0.347 -1.334
N 1.381 2.170 0.559
C -1.409 -1.415 -0.349
H -2.725 -2.667 0.825
H -2.483 -2.724 -1.698
H -0.770 -3.117 -1.536
O 1.225 0.363 2.876
H -3.428 -0.684 -0.572
H 0.273 -0.340 -1.195
C -1.719 -2.250 0.890
H -1.269 -1.719 -2.493
H -0.388 1.862 1.557
H 1.908 2.303 1.404
C -1.486 -2.295 -1.594
C 0.127 1.473 0.683
H -0.454 1.660 -0.213
C 3.375 2.883 -0.634
H -1.667 -1.648 1.798
H 4.052 2.277 -1.227
O 1.498 1.826 -1.671
H -1.018 -3.080 0.988
C -2.421 -0.279 -0.464
C 0.881 -0.382 1.973
N 0.286 0.036 0.834
H 1.036 -1.470 2.011
C 2.015 2.234 -0.644

Bonds of each atom but hydrogen, with their lengths:
C2: H1 1.093, C8 1.534, H14 1.090, N29 1.455
N7: H18 1.005, C20 1.440, C31 1.361
C8: C2 1.534, C15 1.526, C19 1.527, C27 1.526
O12: C28 1.220
C15: C8 1.526, H9 1.091, H23 1.091, H26 1.091
C19: C8 1.527, H10 1.090, H11 1.092, H16 1.090
C20: N7 1.440, H17 1.086, H21 1.084, N29 1.454
C22: H4 1.086, H5 1.089, H24 1.085, C31 1.507
O25: C31 1.220
C27: H3 1.090, H6 1.092, C8 1.526, H13 1.091
C28: O12 1.220, N29 1.351, H30 1.100
N29: C2 1.455, C20 1.454, C28 1.351
C31: N7 1.361, C22 1.507, O25 1.220

Double bonds: O12=C28, O25=C31

SMILES: CC(=O)NCN(C=O)CC(C)(C)C

Atoms in the order of the SMILES: C22, C31, O25, N7, C20, N29, C28, O12, C2, C8, C19, C15, C27

22
C7H10O4S
C 0.986 -0.117 -1.392
H -2.489 3.391 1.615
H 0.646 -2.252 0.532
C 0.003 -2.198 -0.349
O -0.090 -4.092 -1.851
H -1.860 1.945 0.799
C 0.644 -1.408 -1.445
C -0.324 -3.602 -0.778
C -1.602 2.791 1.427
H -0.907 -1.722 0.014
H 1.444 0.362 -2.245
O -0.933 -4.280 0.214
S -0.426 3.889 0.611
H 1.152 2.382 1.593
C 1.070 2.912 0.648
H 0.840 -1.956 -2.359
H -1.199 2.437 2.372
H 1.894 3.608 0.522
O 1.202 1.982 -0.436
O 0.284 0.366 0.842
H -1.107 -5.165 -0.129
C 0.771 0.727 -0.204

Bonds of each atom but hydrogen, with their lengths:
C1: C7 1.337, H11 1.080, C22 1.473
C4: H3 1.092, C7 1.495, C8 1.504, H10 1.089
O5: C8 1.203
C7: C1 1.337, C4 1.495, H16 1.084
C8: C4 1.504, O5 1.203, O12 1.347
C9: H2 1.087, H6 1.085, S13 1.804, H17 1.087
O12: C8 1.347, H21 0.965
S13: C9 1.804, C15 1.787
C15: S13 1.787, H14 1.087, H18 1.086, O19 1.434
O19: C15 1.434, C22 1.347
O20: C22 1.209
C22: C1 1.473, O19 1.347, O20 1.209

Double bonds: C1=C7, O5=C8, O20=C22

C1=C7 Z: C22 and C4 on the same side

SMILES: CSCOC(=O)/C=C\CC(=O)O

Atoms in the order of the SMILES: C9, S13, C15, O19, C22, O20, C1, C7, C4, C8, O5, O12